Relaxed molecules: computed positions (Å); atoms in no particular order

{"atoms": ["H", "H", "H", "O", "H", "C", "H", "H", "H", "H", "N", "O", "C", "C", "C", "H"],
 "positions": [[0.471, 2.353, -0.37], [1.545, 2.525, -1.583], [0.924, -0.032, 0.787], [-1.051, 0.483, 0.247], [-0.67, -2.763, 2.487], [-0.445, -0.049, -0.953], [-1.254, -1.083, 2.536], [0.486, -1.428, 2.696], [-0.477, 1.459, -2.431], [-1.081, -0.757, -1.475], [1.078, 1.845, -0.999], [-0.309, -1.706, 0.8], [0.022, -0.454, 0.358], [0.273, 0.947, -1.816], [-0.444, -1.737, 2.213], [0.928, 0.399, -2.495]]}

Bonds of each atom but hydrogen, with their lengths:
O4: C6 1.446, C13 1.429
C6: O4 1.446, H10 1.085, C13 1.449, C14 1.501
N11: H1 1.011, H2 1.011, C14 1.457
O12: C13 1.368, C15 1.420
C13: H3 1.084, O4 1.429, C6 1.449, O12 1.368
C14: C6 1.501, H9 1.097, N11 1.457, H16 1.091
C15: H5 1.086, H7 1.090, H8 1.093, O12 1.420

SMILES: CO[C@@H]1O[C@H]1CN

Atoms in the order of the SMILES: C15, O12, C13, O4, C6, C14, N11

{"atoms": ["C", "H", "N", "H", "H", "H", "H", "C", "C", "H", "H", "O", "C", "C", "H", "C", "C", "C", "C", "C", "H", "H", "C", "H"],
 "positions": [[0.764, -1.666, 4.338], [0.001, -3.426, 3.541], [1.593, -1.098, 4.909], [-1.546, -1.584, -0.345], [-1.199, -2.327, 4.182], [0.028, 2.769, -4.854], [1.449, 1.293, 0.691], [-0.024, -0.218, 0.353], [-0.279, -2.372, 3.596], [0.912, -0.299, 2.3], [-1.272, -2.337, 1.65], [-0.474, 1.431, -3.445], [-0.507, -1.82, 2.215], [0.313, 2.542, -3.832], [1.243, 2.323, -1.52], [0.156, -0.785, 1.692], [-0.932, -0.727, -0.589], [0.628, 1.471, -1.277], [-0.277, 0.947, -2.193], [0.742, 0.882, -0.019], [0.115, 3.406, -3.197], [-1.755, -0.55, -2.565], [-1.058, -0.157, -1.839], [1.377, 2.301, -3.796]]}

Bonds of each atom but hydrogen, with their lengths:
C1: N3 1.156, C9 1.462
N3: C1 1.156
C8: C16 1.465, C17 1.404, C20 1.391
C9: C1 1.462, H2 1.092, H5 1.092, C13 1.505
O12: C14 1.415, C19 1.357
C13: C9 1.505, H11 1.082, C16 1.336
C14: H6 1.085, O12 1.415, H21 1.090, H24 1.092
C16: C8 1.465, H10 1.085, C13 1.336
C17: H4 1.082, C8 1.404, C23 1.380
C18: H15 1.079, C19 1.390, C20 1.394
C19: O12 1.357, C18 1.390, C23 1.398
C20: H7 1.083, C8 1.391, C18 1.394
C23: C17 1.380, C19 1.398, H22 1.080

Double bond: C13=C16
Triple bond: C1#N3
Aromatic bonds: C8:C17, C8:C20, C17:C23, C18:C19, C18:C20, C19:C23

SMILES: COc1ccc(/C=C/CC#N)cc1

Atoms in the order of the SMILES: C14, O12, C19, C18, C20, C8, C16, C13, C9, C1, N3, C17, C23

{"atoms": ["C", "H", "O", "H", "C", "H", "H", "C", "H", "H", "H", "H", "C", "H", "C", "C", "H", "O", "C", "H", "C", "C", "C", "H", "H", "O", "H", "N", "H"],
 "positions": [[1.145, 0.387, 0.438], [-1.464, -1.831, -1.224], [-0.363, -2.636, 1.826], [-1.546, -4.03, -0.43], [-0.744, -2.293, -0.536], [1.343, -2.19, -0.117], [-0.085, 0.106, -2.689], [0.279, 1.948, -1.676], [-1.211, -0.972, 1.114], [2.25, 4.299, 0.845], [1.479, -0.217, 1.272], [0.605, 4.315, 1.526], [0.696, -0.239, -0.717], [1.532, 2.224, 1.469], [0.261, 0.568, -1.773], [1.209, 4.564, 0.652], [-3.237, -2.094, 0.524], [0.723, 3.921, -0.509], [0.735, 2.561, -0.509], [-2.807, -2.664, 1.991], [0.642, -1.739, -0.819], [1.171, 1.777, 0.555], [-1.22, -2.04, 0.891], [0.927, -2.063, -1.821], [-0.049, 2.574, -2.495], [-0.695, -3.696, -0.741], [1.137, 5.629, 0.456], [-2.545, -2.648, 1.014], [-0.169, -3.518, 1.486]]}

Bonds of each atom but hydrogen, with their lengths:
C1: H11 1.083, C13 1.388, C22 1.395
O3: C23 1.401, H29 0.965
C5: H2 1.098, C21 1.519, C23 1.525, O26 1.419
C8: C15 1.384, C19 1.395, H25 1.082
C13: C1 1.388, C15 1.398, C21 1.504
C15: H7 1.083, C8 1.384, C13 1.398
C16: H10 1.091, H12 1.091, O18 1.413, H27 1.085
O18: C16 1.413, C19 1.360
C19: C8 1.395, O18 1.360, C22 1.392
C21: C5 1.519, H6 1.090, C13 1.504, H24 1.091
C22: C1 1.395, H14 1.080, C19 1.392
C23: O3 1.401, C5 1.525, H9 1.091, N28 1.463
O26: H4 0.966, C5 1.419
N28: H17 1.013, H20 1.012, C23 1.463

Aromatic bonds: C1:C13, C1:C22, C8:C15, C8:C19, C13:C15, C19:C22

SMILES: COc1ccc(C[C@@H](O)[C@@H](N)O)cc1

Atoms in the order of the SMILES: C16, O18, C19, C8, C15, C13, C21, C5, O26, C23, N28, O3, C1, C22